Calculated conformers (gas phase, atoms numbered as in the SMILES, hydrogens last, ±0.4 kJ/mol)

COc1ccc([SiH2]CCN)cc1:

conformer: shape | relative energy (kJ/mol)
- 1: C1-O2-C3-C4 0°; C5-C6-Si7-C8 -87°; C6-Si7-C8-C9 46°; Si7-C8-C9-N10 53°; C8-C9-N10-H24 -179° | 0.00
- 2: C1-O2-C3-C4 1°; C5-C6-Si7-C8 119°; C6-Si7-C8-C9 -57°; Si7-C8-C9-N10 177°; C8-C9-N10-H24 -180° | 4.48
- 3: C1-O2-C3-C4 0°; C5-C6-Si7-C8 84°; C6-Si7-C8-C9 -61°; Si7-C8-C9-N10 178°; C8-C9-N10-H24 57° | 4.57
- 4: C1-O2-C3-C4 -179°; C5-C6-Si7-C8 -100°; C6-Si7-C8-C9 60°; Si7-C8-C9-N10 177°; C8-C9-N10-H24 178° | 5.17
- 5: C1-O2-C3-C4 -179°; C5-C6-Si7-C8 -84°; C6-Si7-C8-C9 179°; Si7-C8-C9-N10 180°; C8-C9-N10-H24 -59° | 6.13

COc1ccc([SiH2]CO)cc1:

- 1: C1-O2-C3-C4 1°; C5-C6-Si7-C8 86°; C6-Si7-C8-O9 -51°; Si7-C8-O9-H21 54° | 0.00
- 2: C1-O2-C3-C4 -179°; C5-C6-Si7-C8 -53°; C6-Si7-C8-O9 65°; Si7-C8-O9-H21 -179° | 1.36
- 3: C1-O2-C3-C4 0°; C5-C6-Si7-C8 55°; C6-Si7-C8-O9 -64°; Si7-C8-O9-H21 179° | 1.47
- 4: C1-O2-C3-C4 0°; C5-C6-Si7-C8 -93°; C6-Si7-C8-O9 180°; Si7-C8-O9-H21 180° | 2.99

COc1ccc([SiH2]CS)cc1:

- 1: C1-O2-C3-C4 -179°; C5-C6-Si7-C8 -83°; C6-Si7-C8-S9 -58°; Si7-C8-S9-H21 49° | 0.00
- 2: C1-O2-C3-C4 -1°; C5-C6-Si7-C8 -78°; C6-Si7-C8-S9 69°; Si7-C8-S9-H21 54° | 3.13
- 3: C1-O2-C3-C4 0°; C5-C6-Si7-C8 -100°; C6-Si7-C8-S9 -68°; Si7-C8-S9-H21 -54° | 3.19
- 4: C1-O2-C3-C4 180°; C5-C6-Si7-C8 -88°; C6-Si7-C8-S9 177°; Si7-C8-S9-H21 -48° | 3.28
- 5: C1-O2-C3-C4 -1°; C5-C6-Si7-C8 -94°; C6-Si7-C8-S9 180°; Si7-C8-S9-H21 180° | 6.48